# Calculated electron affinities of radicals (gas phase, 298.15 K, ±2 kJ/mol)

| radical | anion | electron affinity (kJ/mol) |
| --- | --- | --- |
| [CH2]C(=O)NC1CCN(O)CC1 | [CH2-]C(=O)NC1CCN(O)CC1 | 160 |
| CC(=O)[N]C1CCN(O)CC1 | CC(=O)[N-]C1CCN(O)CC1 | 273 |
| CC(=O)NC1CCN([O])CC1 | CC(=O)NC1CCN([O-])CC1 | 83 |